Calculated enthalpies of isomers (gas phase, 298.15 K)

C6H7F3O2S (±0.9 kJ/mol):

| isomer | relative enthalpy (kJ/mol) |
| --- | --- |
| CS[C@H]1C[C@H](C(F)(F)F)C(=O)O1 | 0.0 |
| CS[C@H]1C[C@@H](C(F)(F)F)C(=O)O1 | 4.8 |

C7H10N2O4 (±1 kJ/mol):

| isomer | relative enthalpy (kJ/mol) |
| --- | --- |
| CC(=O)N/C=N\OC(=O)C[C@H]1CO1 | 0.0 |
| CC(=O)N/C=N/OC(=O)C[C@H]1CO1 | 22.6 |

C16H23NO (±1.2 kJ/mol):

| isomer | relative enthalpy (kJ/mol) |
| --- | --- |
| c1ccc(O[C@]23CCCC[C@@H]2CNCCC3)cc1 | 0.0 |
| c1ccc(O[C@]23CCCC[C@H]2CNCCC3)cc1 | 5.2 |

C5H6F4O (±0.8 kJ/mol):

| isomer | relative enthalpy (kJ/mol) |
| --- | --- |
| O[C@H](/C=C/C(F)F)C(F)F | 0.0 |
| O[C@H](/C=C\C(F)F)C(F)F | 12.2 |

C8H19N2P (±0.9 kJ/mol):

| isomer | relative enthalpy (kJ/mol) |
| --- | --- |
| CN[C@H]1CC[C@@H]1[C@H](N)P(C)C | 0.0 |
| CN[C@H]1CC[C@@H]1[C@@H](N)P(C)C | 2.1 |
| CN[C@H]1CC[C@H]1[C@@H](N)P(C)C | 7.0 |
| CN[C@H]1CC[C@H]1[C@H](N)P(C)C | 8.6 |

C10H14N2O (±1 kJ/mol):

| isomer | relative enthalpy (kJ/mol) |
| --- | --- |
| C#C[C@]12NC[C@H](C=C)C[C@H]1NCO2 | 0.0 |
| C#C[C@]12NC[C@@H](C=C)C[C@H]1NCO2 | 2.1 |
| C#C[C@]12NC[C@H](C=C)C[C@@H]1NCO2 | 24.6 |
| C#C[C@]12NC[C@@H](C=C)C[C@@H]1NCO2 | 30.6 |

C12H14N2O3S (±3 kJ/mol):

| isomer | relative enthalpy (kJ/mol) |
| --- | --- |
| O=S(=O)(c1ccc2cc[nH]c2c1)[C@H]1NCCCO1 | 0.0 |
| O=S(=O)(Nc1ccoc1)[C@H]1CCc2c[nH]cc2C1 | 22.3 |
| O=C(c1cccnc1)N(O)[C@]12CCCS[C@H]1OC2 | 166.8 |
| COC(C)(C)c1c(NO)ccc2nsc(C=O)c12 | 185.7 |

C14H22N2S (±3 kJ/mol):

| isomer | relative enthalpy (kJ/mol) |
| --- | --- |
| c1nc(C[C@H]2CCC[C@@H]3CCCC[C@H]3S2)c[nH]1 | 0.0 |
| N#C[C@H]1CCC[C@H]2CC[C@@H]3C[C@@H](N)CC[C@]23S1 | 41.6 |
| Cc1cncc(N(C)[C@H]2CC[C@H](C(C)C)S2)c1 | 54.1 |